**Conformers, calculated (gas phase, atoms numbered as in the SMILES, hydrogens last, ±0.1 kcal/mol)**

CC(=O)C/C=C/C=C\CC(=O)O

conformer  shape                                                                                           ΔE (kcal/mol)
1          C1-C2-C4-C5 -168°; C2-C4-C5-C6 131°; C5-C6-C7-C8 180°; C7-C8-C9-C10 84°; C8-C9-C10-O11 -104°    0.00
2          C1-C2-C4-C5 -84°; C2-C4-C5-C6 114°; C5-C6-C7-C8 180°; C7-C8-C9-C10 80°; C8-C9-C10-O11 -101°     0.00
3          C1-C2-C4-C5 87°; C2-C4-C5-C6 -114°; C5-C6-C7-C8 179°; C7-C8-C9-C10 -146°; C8-C9-C10-O11 -11°    0.04
4          C1-C2-C4-C5 -82°; C2-C4-C5-C6 112°; C5-C6-C7-C8 180°; C7-C8-C9-C10 -131°; C8-C9-C10-O11 -12°    0.09
5          C1-C2-C4-C5 -167°; C2-C4-C5-C6 132°; C5-C6-C7-C8 -179°; C7-C8-C9-C10 -146°; C8-C9-C10-O11 -12°  0.13

CC(=O)C/C=C\C=C/CC(=O)O

conformer  shape                                                                                         ΔE (kcal/mol)
1          C1-C2-C4-C5 -81°; C2-C4-C5-C6 103°; C5-C6-C7-C8 -177°; C7-C8-C9-C10 139°; C8-C9-C10-O11 9°    0.00
2          C1-C2-C4-C5 83°; C2-C4-C5-C6 -103°; C5-C6-C7-C8 177°; C7-C8-C9-C10 149°; C8-C9-C10-O11 9°     0.01
3          C1-C2-C4-C5 -169°; C2-C4-C5-C6 152°; C5-C6-C7-C8 -179°; C7-C8-C9-C10 159°; C8-C9-C10-O11 7°   0.28
4          C1-C2-C4-C5 -68°; C2-C4-C5-C6 -76°; C5-C6-C7-C8 -179°; C7-C8-C9-C10 -84°; C8-C9-C10-O11 103°  0.35
5          C1-C2-C4-C5 -70°; C2-C4-C5-C6 -77°; C5-C6-C7-C8 -180°; C7-C8-C9-C10 139°; C8-C9-C10-O11 11°   0.44

CC(=O)C/C=C/C=C/CCO

conformer  shape                                                                                           ΔE (kcal/mol)
1          C1-C2-C4-C5 -169°; C2-C4-C5-C6 128°; C5-C6-C7-C8 179°; C7-C8-C9-C10 -108°; C8-C9-C10-O11 63°    0.00
2          C1-C2-C4-C5 -167°; C2-C4-C5-C6 128°; C5-C6-C7-C8 179°; C7-C8-C9-C10 -122°; C8-C9-C10-O11 -63°   1.29
3          C1-C2-C4-C5 85°; C2-C4-C5-C6 -115°; C5-C6-C7-C8 179°; C7-C8-C9-C10 110°; C8-C9-C10-O11 61°      1.34
4          C1-C2-C4-C5 -84°; C2-C4-C5-C6 115°; C5-C6-C7-C8 -178°; C7-C8-C9-C10 -15°; C8-C9-C10-O11 -65°    1.36
5          C1-C2-C4-C5 167°; C2-C4-C5-C6 -128°; C5-C6-C7-C8 180°; C7-C8-C9-C10 -113°; C8-C9-C10-O11 -174°  1.43